## Bond strengths (calculated, gas phase, 298.15 K, some bonds left out, ±0.4 kcal/mol)

### CC1CC(O)CO1

| bond | radicals formed | bond dissociation enthalpy (kcal/mol) |
| --- | --- | --- |
| C-C | methyl radical, [CH3] + OC1C[CH]OC1 | 86.0 |
| C-O | CC1C[CH]CO1 + hydroxyl radical, [OH] | 94.2 |
| C-H | [CH2]C1CC(O)CO1 + hydrogen atom, [H] | 102.7 |
| C-H | C[C]1CC(O)CO1 + hydrogen atom, [H] | 93.2 |
| C-H | CC1[CH]C(O)CO1 + hydrogen atom, [H] | 99.0 |
| C-H | CC1C[C](O)CO1 + hydrogen atom, [H] | 96.2 |
| O-H | CC1CC([O])CO1 + hydrogen atom, [H] | 105.7 |
| C-H | CC1CC(O)[CH]O1 + hydrogen atom, [H] | 92.6 |

### CC1CC(S)CO1

| bond | radicals formed | bond dissociation enthalpy (kcal/mol) |
| --- | --- | --- |
| C-C | methyl radical, [CH3] + SC1C[CH]OC1 | 85.9 |
| C-S | CC1C[CH]CO1 + sulfanyl radical, [SH] | 72.3 |
| C-H | [CH2]C1CC(S)CO1 + hydrogen atom, [H] | 102.6 |
| C-H | C[C]1CC(S)CO1 + hydrogen atom, [H] | 92.7 |
| C-H | CC1[CH]C(S)CO1 + hydrogen atom, [H] | 96.8 |
| C-H | CC1C[C](S)CO1 + hydrogen atom, [H] | 92.3 |
| S-H | CC1CC([S])CO1 + hydrogen atom, [H] | 87.4 |
| C-H | CC1CC(S)[CH]O1 + hydrogen atom, [H] | 91.6 |

### CC1COC(C#N)C1

| bond | radicals formed | bond dissociation enthalpy (kcal/mol) |
| --- | --- | --- |
| C-C | methyl radical, [CH3] + N#CC1C[CH]CO1 | 88.2 |
| C-C | CC1C[CH]OC1 + [C]#N | 112.7 |
| C-H | [CH2]C1COC(C#N)C1 + hydrogen atom, [H] | 101.6 |
| C-H | C[C]1COC(C#N)C1 + hydrogen atom, [H] | 96.5 |
| C-H | CC1[CH]OC(C#N)C1 + hydrogen atom, [H] | 95.0 |
| C-H | CC1CO[C](C#N)C1 + hydrogen atom, [H] | 84.7 |
| C-H | CC1[CH]C(C#N)OC1 + hydrogen atom, [H] | 100.6 |

### CC1COC(C(=O)O)C1

| bond | radicals formed | bond dissociation enthalpy (kcal/mol) |
| --- | --- | --- |
| C-C | methyl radical, [CH3] + O=C(O)C1C[CH]CO1 | 89.3 |
| C-C | CC1C[CH]OC1 + O=[C]O | 87.3 |
| C-O | CC1COC([C]=O)C1 + hydroxyl radical, [OH] | 109.9 |
| C-H | [CH2]C1COC(C(=O)O)C1 + hydrogen atom, [H] | 101.7 |
| C-H | C[C]1COC(C(=O)O)C1 + hydrogen atom, [H] | 97.3 |
| C-H | CC1[CH]OC(C(=O)O)C1 + hydrogen atom, [H] | 95.8 |
| C-H | CC1CO[C](C(=O)O)C1 + hydrogen atom, [H] | 84.8 |
| C-H | CC1[CH]C(C(=O)O)OC1 + hydrogen atom, [H] | 99.6 |